## Calculated enthalpies of isomers (isolated molecules, 298.15 K)

### C6H12N2O2 (±1.9 kJ/mol)

isomer: enthalpy above the lowest of these (kJ/mol)
CC(=O)CCNC(=O)CN: 0
CCCOC(=N)CC(N)=O: 8
CN(C)N1C[C@H](O)CC1=O: 139
O/N=C\NC1CCOCC1: 221
CON1CCN(C=O)CC1: 221
C[C@H]1CCC[C@H]([N+](=O)[O-])N1: 263

### C11H22N2O2S (±3 kJ/mol)

C[C@H]1CCCC[C@@H]1NS(=O)(=O)[C@H]1CCCN1: 0
C[C@]12CCCC[C@@]1(S(N)(=O)=O)CCCNC2: 26
C=C[C@H]1CC[C@@H](S(C)(=O)=O)CN[C@]1(N)CC: 91
CON[C@H]1CSC[C@]2(OC)[C@H](N(C)C)C[C@H]12: 332

### C10H16O4 (±1 kJ/mol)

COC(=O)[C@H]1C[C@@H](C(C)(C)C)OC1=O: 0
COC(=O)[C@H]1C[C@H](C(C)(C)C)OC1=O: 1

### C5H10N3O3P (±2 kJ/mol)

C[P@](CC(N)=O)[C@]1([N+](=O)[O-])CN1: 0
CP(C)COc1onnc1NO: 85

### C10H19N6OP (±1.2 kJ/mol)

C=C(n1cnnn1)[P@](C)[C@@](N)(/C=N/O)C(C)(C)C: 0
C=C(n1cnnn1)[P@](C)[C@](N)(/C=N/O)C(C)(C)C: 0
C=C(n1cnnn1)[P@](C)[C@](N)(/C=N\O)C(C)(C)C: 15
C=C(n1cnnn1)[P@](C)[C@@](N)(/C=N\O)C(C)(C)C: 18

### C9H15Br (±1.9 kJ/mol)

C=CCCC[C@H](Br)C(=C)C: 0
C=C(C)CC[C@H](Br)C1CC1: 18